Electron affinities of radicals, computed (gas phase, 298.15 K, ±1.9 kJ/mol)

| radical | anion | electron affinity (kJ/mol) |
| --- | --- | --- |
| C=CCO[CH]C(C)=O | C=CCO[CH-]C(C)=O | 145.9 |
| C#CCOCNC([CH2])=O | C#CCOCNC([CH2-])=O | 187.5 |
| [CH2]C(=O)COCC=C | C=CCOCC([CH2-])=O | 193.7 |
| C#CCOC[N]C(C)=O | C#CCOC[N-]C(C)=O | 289.4 |
| [C]#CCNCCl | [C-]#CCNCCl | 315.3 |
| [C]#CCOCNC(C)=O | [C-]#CCOCNC(C)=O | 342.8 |
| [O]C(=O)c1cnoc1 | O=C([O-])c1cnoc1 | 383.5 |